# Enthalpies of isomers (calculated, gas phase, 298.15 K)

## C7H10O (±0.016 eV)

isomer	enthalpy above the lowest of these (eV)
C=CCOCC#CC	0.000
C#CCCOCC=C	0.059
C#CCOCCC=C	0.145
C#CCOCC1CC1	0.403

## C15H17FO (±0.012 eV)

isomer	enthalpy above the lowest of these (eV)
C=C(CO/C=C\C1CCC1)c1ccc(F)cc1	0.000
C=C(CO/C=C/C1CCC1)c1ccc(F)cc1	0.031

## C12H19N3O2S (±0.012 eV)

isomer	enthalpy above the lowest of these (eV)
O=S(=O)(c1ncn[nH]1)[C@@H]1CC[C@H]2CCCC[C@@H]2C1	0.000
O=S(=O)(c1ncn[nH]1)[C@@H]1CC[C@@H]2CCCC[C@H]2C1	0.067
O=S(=O)(c1ncn[nH]1)[C@@H]1CC[C@@H]2CCCC[C@@H]2C1	0.107
O=S(=O)(c1ncn[nH]1)[C@@H]1CC[C@H]2CCCC[C@H]2C1	0.116

## C10H8ClN (±0.01 eV)

isomer	enthalpy above the lowest of these (eV)
C/C(=C\Cl)c1ccc(C#N)cc1	0.000
C/C(=C/Cl)c1ccc(C#N)cc1	0.051

## C8H15OP (±0.02 eV)

isomer	enthalpy above the lowest of these (eV)
CP(C)CC(=O)C1CCC1	0.000
CC(C)C(=C=O)CP(C)C	0.015
CP(C)C(=O)CC1CCC1	0.195
C=C(CO/C=C\C)P(C)C	0.835
C=C(/C=C/COC)P(C)C	0.922
C=CCOC/C=C/P(C)C	1.046

## C18H25NO (±0.04 eV)

isomer	enthalpy above the lowest of these (eV)
O=C(c1ccccn1)[C@@H]1CCC[C@H]2CCCC[C@@H]2CC1	0.000
C#C[C@@H]1CCC[C@@]1(NCc1cccc(C(C)C)c1)OC	2.091

## C12H16N2O2S (±0.03 eV)

isomer	enthalpy above the lowest of these (eV)
CO[C@@H]1CCC[C@H](NC(=O)c2ccccn2)S1	0.000
CC(C)(C)CNS(=O)(=O)c1cccc(C#N)c1	0.376

## C12H21NO (±0.03 eV)

isomer	enthalpy above the lowest of these (eV)
C1CN[C@@H]2C[C@@H]3COCC[C@H]3C[C@H]2C1	0.000
C1CC[C@@H]2[C@@H](C1)CN[C@@H]1CCOC[C@H]21	0.183
CN[C@@]12C[C@H](C=O)CC[C@@H]1CC[C@@H]2C	0.296
CCO[C@@]12CCC[C@@]13NCC[C@H]3CC2	0.314
CN(CC1CCC1)C(=O)CC1CCC1	1.533
C#C[C@@H]1C[C@H](C(C)(C)COCC)[C@H]1N	2.749